## Conformers, calculated (isolated molecules, atoms numbered as in the SMILES, hydrogens last, ±0.1 kcal/mol)

### C(=N/c1cnn[nH]1)/[C@@]12CCNCC[C@H]1CSCS2

conformer	shape	ΔE (kcal/mol)
1	C1-N2-C3-C4 -133°; N2-C1-C8-C9 37°; C1 on C8 axial; C9 on C8 equatorial; C13 on C14 equatorial	0.00
2	C1-N2-C3-C4 -128°; N2-C1-C8-C9 34°; C1 on C8 axial; C9 on C8 equatorial; C13 on C14 equatorial	0.01
3	C1-N2-C3-C4 -127°; N2-C1-C8-C9 35°	0.56
4	C1-N2-C3-C4 -76°; N2-C1-C8-C9 75°	1.93

### C/C(S)=C/CCO

conformer	shape	ΔE (kcal/mol)
1	C1-C2-S3-H11 -15°; C2-C4-C5-C6 87°; C4-C5-C6-O7 60°; C5-C6-O7-H17 -65°	0.00
2	C1-C2-S3-H11 -8°; C2-C4-C5-C6 100°; C4-C5-C6-O7 176°; C5-C6-O7-H17 65°	0.33
3	C1-C2-S3-H11 7°; C2-C4-C5-C6 -100°; C4-C5-C6-O7 -177°; C5-C6-O7-H17 -177°	0.51
4	C1-C2-S3-H11 177°; C2-C4-C5-C6 83°; C4-C5-C6-O7 59°; C5-C6-O7-H17 -65°	0.92
5	C1-C2-S3-H11 -174°; C2-C4-C5-C6 -86°; C4-C5-C6-O7 177°; C5-C6-O7-H17 64°	1.22

### C/C(S)=C\CCO

conformer	shape	ΔE (kcal/mol)
1	C1-C2-S3-H11 -35°; C2-C4-C5-C6 102°; C4-C5-C6-O7 -63°; C5-C6-O7-H17 57°	0.00
2	C1-C2-S3-H11 -175°; C2-C4-C5-C6 -102°; C4-C5-C6-O7 63°; C5-C6-O7-H17 -56°	0.33
3	C1-C2-S3-H11 36°; C2-C4-C5-C6 -88°; C4-C5-C6-O7 -58°; C5-C6-O7-H17 64°	1.43
4	C1-C2-S3-H11 177°; C2-C4-C5-C6 85°; C4-C5-C6-O7 58°; C5-C6-O7-H17 -65°	1.75
5	C1-C2-S3-H11 175°; C2-C4-C5-C6 101°; C4-C5-C6-O7 175°; C5-C6-O7-H17 180°	1.92

### CCO[C@@H]1CCCC[C@@H]1[C@H](C)[C@@H]1CCCC[C@@H]2NCC[C@H]12

conformer	shape	ΔE (kcal/mol)
1	C1-C2-O3-C4 -174°; C2-O3-C4-C5 -75°; C8-C9-C10-C11 -46°; C9-C10-C12-C13 -56°; O3 on C4 axial; C10 on C9 equatorial	0.00
2	C1-C2-O3-C4 -180°; C2-O3-C4-C5 -162°; C8-C9-C10-C11 -179°; C9-C10-C12-C13 -174°; O3 on C4 equatorial; C10 on C9 axial	2.93
3	C1-C2-O3-C4 -60°; C2-O3-C4-C5 -62°; C8-C9-C10-C11 -121°; C9-C10-C12-C13 -59°; O3 on C4 axial; C10 on C9 equatorial	4.09
4	C1-C2-O3-C4 -84°; C2-O3-C4-C5 -89°; C8-C9-C10-C11 156°; C9-C10-C12-C13 -82°; O3 on C4 axial; C10 on C9 equatorial	5.17
5	C1-C2-O3-C4 -175°; C2-O3-C4-C5 -73°; C8-C9-C10-C11 -177°; C9-C10-C12-C13 -179°	5.97

### CCO[C@@H]1CCCC[C@@H]1[C@H](C)[C@H]1CCCC[C@H]2NCC[C@H]12

conformer	shape	ΔE (kcal/mol)
1	C1-C2-O3-C4 -174°; C2-O3-C4-C5 -75°; C8-C9-C10-C11 81°; C9-C10-C12-C13 89°; O3 on C4 axial; C10 on C9 equatorial	0.00
2	C1-C2-O3-C4 -83°; C2-O3-C4-C5 -81°; C8-C9-C10-C11 173°; C9-C10-C12-C13 59°; O3 on C4 axial; C10 on C9 equatorial	0.62
3	C1-C2-O3-C4 87°; C2-O3-C4-C5 -157°; C8-C9-C10-C11 168°; C9-C10-C12-C13 63°; O3 on C4 equatorial; C10 on C9 axial	3.57
4	C1-C2-O3-C4 73°; C2-O3-C4-C5 -96°; C8-C9-C10-C11 -60°; C9-C10-C12-C13 95°; O3 on C4 axial; C10 on C9 equatorial	3.94
5	C1-C2-O3-C4 114°; C2-O3-C4-C5 -72°; C8-C9-C10-C11 -175°; C9-C10-C12-C13 65°; O3 on C4 axial; C10 on C9 equatorial	4.82

### CO[C@@]1(Cl)CCS[C@H](C)[C@H]1OC(F)(F)F

conformer	shape	ΔE (kcal/mol)
1	C1-O2-C3-Cl4 61°; C8-C10-O11-C12 -116°; C10-O11-C12-F13 -178°; O2 on C3 axial; Cl4 on C3 equatorial; C9 on C8 equatorial; O11 on C10 equatorial	0.00
2	C1-O2-C3-Cl4 -63°; C8-C10-O11-C12 -116°; C10-O11-C12-F13 -58°; O2 on C3 axial; Cl4 on C3 equatorial; C9 on C8 equatorial; O11 on C10 equatorial	0.10
3	C1-O2-C3-Cl4 -71°; C8-C10-O11-C12 -107°; C10-O11-C12-F13 178°; O2 on C3 equatorial; Cl4 on C3 axial; C9 on C8 axial; O11 on C10 axial	2.48